# Proton affinities (computed, isolated molecules, 298.15 K, from a machine-learned potential, ±2 kJ/mol)

## O=C1NC(O)C1C(F)F

ion formed,atom,proton affinity (kJ/mol)
OC1NC(=[OH+])C1C(F)F,O,838
O=C1NC([OH2+])C1C(F)F,O,754

## O=C1NC(O)C1c1ccncc1

ion formed,atom,proton affinity (kJ/mol)
O=C1NC(O)C1c1cc[nH+]cc1,N,945
OC1NC(=[OH+])C1c1ccncc1,O,847
O=C1NC([OH2+])C1c1ccncc1,O,761

## O=C1NC(OC(F)(F)F)C1O

ion formed,atom,proton affinity (kJ/mol)
OC1C(=[OH+])NC1OC(F)(F)F,O,819
O=C1NC(OC(F)(F)F)C1[OH2+],O,733

## O=C1NC(S)C1C1CCC1

ion formed,atom,proton affinity (kJ/mol)
[OH+]=C1NC(S)C1C1CCC1,O,865
O=C1NC([SH2+])C1C1CCC1,S,773

## O=C1NC(S)C1c1ccc([N+](=O)[O-])cc1

ion formed,atom,proton affinity (kJ/mol)
O=[N+]([O-])c1ccc(C2C(=[OH+])NC2S)cc1,O,837
O=C1NC([SH2+])C1c1ccc([N+](=O)[O-])cc1,S,758

## O=C1NC([N+](=O)[O-])C1[SiH3]

ion formed,atom,proton affinity (kJ/mol)
O=[N+]([O-])C1NC(=[OH+])C1[SiH3],O,812